Conformers of C=C(O)/C=C\c1ccncc1 (calculated, gas phase, atoms numbered as in the SMILES, hydrogens last, ±0.1 kcal/mol)

conformer,shape,relative energy (kcal/mol)
1,C1-C2-O3-H14 -176°; C1-C2-C4-C5 -168°; C4-C5-C6-C7 44°,0.00
2,C1-C2-O3-H14 1°; C1-C2-C4-C5 174°; C4-C5-C6-C7 -47°,0.69
3,C1-C2-O3-H14 1°; C1-C2-C4-C5 40°; C4-C5-C6-C7 46°,1.28
4,C1-C2-O3-H14 -170°; C1-C2-C4-C5 51°; C4-C5-C6-C7 40°,2.43